## Calculated effects of one substituent (gas phase, 298.15 K, ±2 kJ/mol)

### Bond dissociation enthalpy

substituent: molecule; product; bond dissociation enthalpy (kJ/mol)
ethynyl: C#CCC(=O)N(C)CCO; C#C[CH2] + CN([C]=O)CCO; 312
acetamido: CC(=O)NCC(=O)N(C)CCO; [CH2]NC(C)=O + CN([C]=O)CCO; 348
bromo: CN(CCO)C(=O)CBr; CN([C]=O)CCO + [CH2]Br; 352
carbamoyl: CN(CCO)C(=O)CC(N)=O; CN([C]=O)CCO + [CH2]C(N)=O; 363
hydroxymethyl: CN(CCO)C(=O)CCO; CN([C]=O)CCO + [CH2]CO; 377

### Deprotonation enthalpy

substituent: molecule; product; deprotonation enthalpy (kJ/mol)
dimethylphosphino: CC(CCc1ccccc1)OC(=O)CP(C)C; CC(CCc1ccccc1)OC(=O)[CH-]P(C)C; 1496
2-oxopropyl: CC(=O)CCC(=O)OC(C)CCc1ccccc1; CC(=O)C[CH-]C(=O)OC(C)CCc1ccccc1; 1507
ethyl: CCCC(=O)OC(C)CCc1ccccc1; CC[CH-]C(=O)OC(C)CCc1ccccc1; 1533
methoxy: COCC(=O)OC(C)CCc1ccccc1; CO[CH-]C(=O)OC(C)CCc1ccccc1; 1534
H: CC(=O)OC(C)CCc1ccccc1; [CH2-]C(=O)OC(C)CCc1ccccc1; 1540